# Tautomeric equilibria, computed (gas phase, 298.15 K, ±0.4 to 0.9 kcal/mol)

tautomer A	tautomer B	ΔH (A to B) (kcal/mol)	ΔG (A to B) (kcal/mol)
C=C(O)CNCc1ccccc1	CC(=O)CNCc1ccccc1	-10.1	-10.9
CC(O)=CNCc1ccccc1	CC(=O)CNCc1ccccc1	-6.9	-7.3
CNC(=O)C=C(O)O	CNC(=O)CC(=O)O	-8.7	-9.6
CN=C(O)C=C(O)O	CNC(=O)CC(=O)O	-23.0	-24.3
CNC(O)=CC(=O)O	CNC(=O)CC(=O)O	-6.2	-7.3
CN=C(O)CC(=O)O	CNC(=O)CC(=O)O	-13.8	-14.3
CCCOC(O)=NCF	CCCOC(=O)NCF	-18.1	-18.3
OCc1nc(Cl)c(N=C(O)NC2CCc3ccccc3C2)[nH]1	O=C(Nc1nc(CO)[nH]c1Cl)NC1CCc2ccccc2C1	-14.7	-13.9
OCc1nc(Cl)c(NC(O)=NC2CCc3ccccc3C2)[nH]1	O=C(Nc1nc(CO)[nH]c1Cl)NC1CCc2ccccc2C1	-18.8	-17.8
OCc1nc(NC(O)=NC2CCc3ccccc3C2)c(Cl)[nH]1	O=C(Nc1nc(CO)[nH]c1Cl)NC1CCc2ccccc2C1	-19.3	-18.4
O=C(Nc1[nH]c(CO)nc1Cl)NC1CCc2ccccc2C1	O=C(Nc1nc(CO)[nH]c1Cl)NC1CCc2ccccc2C1	-2.3	-1.0
CCN=C(O)c1cccc(OC)c1	CCNC(=O)c1cccc(OC)c1	-14.4	-14.5
C=C(C)C=C(O)OC(=O)Cc1ccccc1	C=C(C)CC(=O)OC(=O)Cc1ccccc1	-15.9	-16.0
C=C(C)CC(=O)OC(O)=Cc1ccccc1	C=C(C)CC(=O)OC(=O)Cc1ccccc1	-15.8	-15.7
C=C(C)C=C(O)OC(O)=Cc1ccccc1	C=C(C)CC(=O)OC(=O)Cc1ccccc1	-38.0	-38.0
C=C(O)NCOC(=O)C=CCC#N	CC(=O)NCOC(=O)C=CCC#N	-25.2	-25.6
CC(O)=NCOC(=O)C=CCC#N	CC(=O)NCOC(=O)C=CCC#N	-15.5	-16.0
OC(C=CCF)=CF	O=C(C=CCF)CF	-6.8	-7.5
CC(O)=NCC(O)CC=O	CC(=O)NCC(O)CC=O	-15.4	-15.7
C=C(O)NCC(O)CC=O	CC(=O)NCC(O)CC=O	-27.7	-28.8
CC(=O)NCC(O)C=CO	CC(=O)NCC(O)CC=O	-9.3	-10.0
C=C(O)NCC(O)C=CO	CC(=O)NCC(O)CC=O	-34.4	-35.9
FC(F)c1cnc[nH]1	FC(F)c1c[nH]cn1	-0.6	-0.5
C[Si](C)(C)ONC=NS(=O)(=O)c1cocn1	C[Si](C)(C)ON=CNS(=O)(=O)c1cocn1	-6.9	-7.5
C=C(O)c1ccc2ccc(SC)cc2n1	CSc1ccc2ccc(C(C)=O)nc2c1	-7.6	-8.4